Reaction thermochemistry, calculated (gas phase, 298.15 K, ±4 kJ/mol)

reaction                                                                                                                   type                                                heat of reaction (kJ/mol)
CN(C)c1cccc(C(=O)CO)c1 + [H][H] (hydrogen) → CN(C)c1cccc(C(O)CO)c1                                                         hydrogenation of the C=O bond                       -50
CN(C)c1cccc(C(=O)CO)c1 + O (water) → CN(C)c1cccc(C(O)(O)CO)c1                                                              hydration of the carbonyl group                     -17
CN(C)c1cccc(C(=O)CO)c1 + ClCl (chlorine) → CN(C)c1cc(C(=O)CO)ccc1Cl + Cl (hydrogen chloride)                               chlorination of the aromatic ring                   -112
CN(C)c1cccc(C(=O)CO)c1 + C (methane) → CCO (ethanol) + CN(C)c1cccc(C=O)c1                                                  exchange of groups with methane                     41
CN(C)c1cccc(C(=O)CO)c1 + ClCl (chlorine) → CN(CCl)c1cccc(C(=O)CO)c1 + Cl (hydrogen chloride)                               chlorination of a saturated carbon                  -137
CN(C)c1cccc(C(=O)CO)c1 + ClCl (chlorine) → CN(C)c1cccc(C(=O)CO)c1Cl + Cl (hydrogen chloride)                               chlorination of the aromatic ring                   -90
CN(C)c1cccc(C(=O)CO)c1 + CN (methylamine) → CN=C(CO)c1cccc(N(C)C)c1 + O (water)                                            imine formation with methylamine                    0
CN(C)c1cccc(C(=O)CO)c1 + C#N (hydrogen cyanide) → CN(C)c1cccc(C(O)(C#N)CO)c1                                               addition of hydrogen cyanide to the carbonyl group  -34
CN(C)c1cccc(C(=O)CS(C)(=O)=O)c1 + CN (methylamine) → CN=C(CS(C)(=O)=O)c1cccc(N(C)C)c1 + O (water)                          imine formation with methylamine                    -3
CN(C)c1cccc(C(=O)CS(C)(=O)=O)c1 + O (water) → CN(C)c1cccc(C(O)(O)CS(C)(=O)=O)c1                                            hydration of the carbonyl group                     -30
CN(C)c1cccc(C(=O)CS(C)(=O)=O)c1 + C (methane) → CCS(C)(=O)=O + CN(C)c1cccc(C=O)c1                                          exchange of groups with methane                     26
CN(C)c1cccc(C(=O)CS(C)(=O)=O)c1 + C#N (hydrogen cyanide) → CN(C)c1cccc(C(O)(C#N)CS(C)(=O)=O)c1                             addition of hydrogen cyanide to the carbonyl group  -41
CN(C)c1cccc(C(=O)CS(C)(=O)=O)c1 + O[N+](=O)[O-] (nitric acid) → CN(C)c1cccc(C(=O)CS(C)(=O)=O)c1[N+](=O)[O-] + O (water)    nitration of the aromatic ring with nitric acid     -83
CN(C)c1cccc(C(=O)CS(C)(=O)=O)c1 + ClCl (chlorine) → CN(C)c1cccc(C(=O)CS(=O)(=O)CCl)c1 + Cl (hydrogen chloride)             chlorination of a saturated carbon                  -92
CN(C)c1cccc(C(=O)CS(C)(=O)=O)c1 + C (methane) → CC(=O)c1cccc(N(C)C)c1 + CS(C)(=O)=O (dimethyl sulfone)                     exchange of groups with methane                     5
CN(C)c1cccc(C(=O)CS(C)(=O)=O)c1 + O[N+](=O)[O-] (nitric acid) → CN(C)c1cc(C(=O)CS(C)(=O)=O)cc([N+](=O)[O-])c1 + O (water)  nitration of the aromatic ring with nitric acid     -124
CN(C)c1cccc(C(=O)CS)c1 + C#N (hydrogen cyanide) → CN(C)c1cccc(C(O)(C#N)CS)c1                                               addition of hydrogen cyanide to the carbonyl group  -45
CN(C)c1cccc(C(=O)CS)c1 + O (water) → CN(C)c1cccc(C(O)(O)CS)c1                                                              hydration of the carbonyl group                     -27
CN(C)c1cccc(C(=O)CS)c1 + ClCl (chlorine) → CN(C)c1cccc(C(=O)C(S)Cl)c1 + Cl (hydrogen chloride)                             chlorination of a saturated carbon                  -109
CN(C)c1cccc(C(=O)CS)c1 + [H][H] (hydrogen) → CN(C)c1cccc(C(O)CS)c1                                                         hydrogenation of the C=O bond                       -61
CN(C)c1cccc(C(=O)CS)c1 + C (methane) → Cc1cccc(N(C)C)c1 + O=CCS                                                            exchange of groups with methane                     46
CN(C)c1cccc(C(=O)CS)c1 + ClCl (chlorine) → CN(CCl)c1cccc(C(=O)CS)c1 + Cl (hydrogen chloride)                               chlorination of a saturated carbon                  -136
CN(C)c1cccc(C(=O)CS)c1 + ClCl (chlorine) → CN(C)c1cccc(C(=O)CS)c1Cl + Cl (hydrogen chloride)                               chlorination of the aromatic ring                   -95
CN(C)c1cccc(C(=O)CS)c1 + ClCl (chlorine) → CN(C)c1cc(Cl)cc(C(=O)CS)c1 + Cl (hydrogen chloride)                             chlorination of the aromatic ring                   -123
CN(C)c1cccc(C(=O)Cc2ccccc2)c1 + CO (methanol) → COC(O)(Cc1ccccc1)c1cccc(N(C)C)c1                                           addition of methanol to the carbonyl group          -37
CN(C)c1cccc(C(=O)Cc2ccccc2)c1 + C#N (hydrogen cyanide) → CN(C)c1cccc(C(O)(C#N)Cc2ccccc2)c1                                 addition of hydrogen cyanide to the carbonyl group  -45
CN(C)c1cccc(C(=O)Cc2ccccc2)c1 + NO (hydroxylamine) → CN(C)c1cccc(C(Cc2ccccc2)=NO)c1 + O (water)                            oxime formation                                     -36
CN(C)c1cccc(C(=O)Cc2ccccc2)c1 + O (water) → CN(C)c1cccc(C(O)(O)Cc2ccccc2)c1                                                hydration of the carbonyl group                     -20
CN(C)c1cccc(C(=O)Cc2ccccc2)c1 + O[N+](=O)[O-] (nitric acid) → CN(C)c1ccc([N+](=O)[O-])c(C(=O)Cc2ccccc2)c1 + O (water)      nitration of the aromatic ring with nitric acid     -121
CN(C)c1cccc(C(=O)Cc2ccccc2)c1 + C (methane) → CCc1ccccc1 (ethylbenzene) + CN(C)c1cccc(C=O)c1                               exchange of groups with methane                     33
CN(C)c1cccc(C(=O)Cc2ccccc2)c1 + ClCl (chlorine) → CN(CCl)c1cccc(C(=O)Cc2ccccc2)c1 + Cl (hydrogen chloride)                 chlorination of a saturated carbon                  -138
CN(C)c1cccc(C(=O)Cc2ccccc2)c1 + ClCl (chlorine) → CN(C)c1cccc(C(=O)C(Cl)c2ccccc2)c1 + Cl (hydrogen chloride)               chlorination of a saturated carbon                  -108
COC(=O)CC(=O)c1cccc(Br)c1 + O (water) → COC(=O)CC(O)(O)c1cccc(Br)c1                                                        hydration of the carbonyl group                     -34
COC(=O)CC(=O)c1cccc(Br)c1 + O[N+](=O)[O-] (nitric acid) → COC(=O)CC(=O)c1cc(Br)ccc1[N+](=O)[O-] + O (water)                nitration of the aromatic ring with nitric acid     -102
COC(=O)CC(=O)c1cccc(Br)c1 + NO (hydroxylamine) → COC(=O)CC(=NO)c1cccc(Br)c1 + O (water)                                    oxime formation                                     -46
COC(=O)CC(=O)c1cccc(Br)c1 + C (methane) → CCC(=O)c1cccc(Br)c1 + COC=O (methyl formate)                                     exchange of groups with methane                     28
COC(=O)CC(=O)c1cccc(Br)c1 + ClCl (chlorine) → COC(=O)CC(=O)c1cccc(Br)c1Cl + Cl (hydrogen chloride)                         chlorination of the aromatic ring                   -98
COC(=O)CC(=O)c1cccc(Br)c1 + CO (methanol) → COC(=O)CC(O)(OC)c1cccc(Br)c1                                                   addition of methanol to the carbonyl group          -53
COC(=O)CC(=O)c1cccc(Br)c1 + ClCl (chlorine) → COC(=O)C(Cl)C(=O)c1cccc(Br)c1 + Cl (hydrogen chloride)                       chlorination of a saturated carbon                  -94
COC(=O)CC(=O)c1cccc(Br)c1 + [H][H] (hydrogen) → COC(=O)CC(O)c1cccc(Br)c1                                                   hydrogenation of the C=O bond                       -71
COC(=O)CC(=O)c1cccc(C(=O)OC)c1 + NO (hydroxylamine) → COC(=O)CC(=NO)c1cccc(C(=O)OC)c1 + O (water)                          oxime formation                                     -45
COC(=O)CC(=O)c1cccc(C(=O)OC)c1 + ClCl (chlorine) → COC(=O)c1cccc(C(=O)C(Cl)C(=O)OC)c1 + Cl (hydrogen chloride)             chlorination of a saturated carbon                  -93
COC(=O)CC(=O)c1cccc(C(=O)OC)c1 + O[N+](=O)[O-] (nitric acid) → COC(=O)CC(=O)c1ccc([N+](=O)[O-])c(C(=O)OC)c1 + O (water)    nitration of the aromatic ring with nitric acid     -94
COC(=O)CC(=O)c1cccc(C(=O)OC)c1 + [H][H] (hydrogen) → COC(=O)CC(O)c1cccc(C(=O)OC)c1                                         hydrogenation of the C=O bond                       -71
COC(=O)CC(=O)c1cccc(C(=O)OC)c1 + O (water) → CO (methanol) + COC(=O)c1cccc(C(=O)CC(=O)O)c1                                 hydrolysis of the C(=O)-O bond                      22
COC(=O)CC(=O)c1cccc(C(=O)OC)c1 + CN (methylamine) → CN=C(CC(=O)OC)c1cccc(C(=O)OC)c1 + O (water)                            imine formation with methylamine                    -4
COC(=O)CC(=O)c1cccc(C(=O)OC)c1 + O (water) → COC(=O)CC(O)(O)c1cccc(C(=O)OC)c1                                              hydration of the carbonyl group                     -32
COC(=O)CC(=O)c1cccc(C(=O)OC)c1 + ClCl (chlorine) → COC(=O)CC(=O)c1cccc(C(=O)OCCl)c1 + Cl (hydrogen chloride)               chlorination of a saturated carbon                  -111
COC(=O)CC(=O)c1cccc(C(C)C)c1 + ClCl (chlorine) → COC(=O)CC(=O)c1cccc(C(C)CCl)c1 + Cl (hydrogen chloride)                   chlorination of a saturated carbon                  -118
COC(=O)CC(=O)c1cccc(C(C)C)c1 + [H][H] (hydrogen) → COC(=O)CC(O)c1cccc(C(C)C)c1                                             hydrogenation of the C=O bond                       -65
COC(=O)CC(=O)c1cccc(C(C)C)c1 + ClCl (chlorine) → COC(=O)CC(=O)c1cccc(C(C)(C)Cl)c1 + Cl (hydrogen chloride)                 chlorination of a saturated carbon                  -129
COC(=O)CC(=O)c1cccc(C(C)C)c1 + O (water) → COC(=O)CC(O)(O)c1cccc(C(C)C)c1                                                  hydration of the carbonyl group                     -28
COC(=O)CC(=O)c1cccc(C(C)C)c1 + C (methane) → CC(C)c1cccc(C=O)c1 + CCC(=O)OC                                                exchange of groups with methane                     27
COC(=O)CC(=O)c1cccc(C(C)C)c1 + C (methane) → CCC (propane) + COC(=O)CC(=O)c1cccc(C)c1                                      exchange of groups with methane                     18
COC(=O)CC(=O)c1cccc(C(C)C)c1 + NO (hydroxylamine) → COC(=O)CC(=NO)c1cccc(C(C)C)c1 + O (water)                              oxime formation                                     -42
COC(=O)CC(=O)c1cccc(C(C)C)c1 + O[N+](=O)[O-] (nitric acid) → COC(=O)CC(=O)c1ccc([N+](=O)[O-])c(C(C)C)c1 + O (water)        nitration of the aromatic ring with nitric acid     -108
COC(=O)CC(=O)c1cccc(C(F)(F)F)c1 + ClCl (chlorine) → COC(=O)C(Cl)C(=O)c1cccc(C(F)(F)F)c1 + Cl (hydrogen chloride)           chlorination of a saturated carbon                  -96
COC(=O)CC(=O)c1cccc(C(F)(F)F)c1 + [H][H] (hydrogen) → COC(=O)CC(O)c1cccc(C(F)(F)F)c1                                       hydrogenation of the C=O bond                       -73
COC(=O)CC(=O)c1cccc(C(F)(F)F)c1 + ClCl (chlorine) → COC(=O)CC(=O)c1cccc(C(F)(F)F)c1Cl + Cl (hydrogen chloride)             chlorination of the aromatic ring                   -94
COC(=O)CC(=O)c1cccc(C(F)(F)F)c1 + ClCl (chlorine) → O=C(CC(=O)c1cccc(C(F)(F)F)c1)OCCl + Cl (hydrogen chloride)             chlorination of a saturated carbon                  -117
COC(=O)CC(=O)c1cccc(C(F)(F)F)c1 + C#N (hydrogen cyanide) → COC(=O)CC(O)(C#N)c1cccc(C(F)(F)F)c1                             addition of hydrogen cyanide to the carbonyl group  -48
COC(=O)CC(=O)c1cccc(C(F)(F)F)c1 + O[N+](=O)[O-] (nitric acid) → COC(=O)CC(=O)c1cc(C(F)(F)F)ccc1[N+](=O)[O-] + O (water)    nitration of the aromatic ring with nitric acid     -99
COC(=O)CC(=O)c1cccc(C(F)(F)F)c1 + O (water) → CO (methanol) + O=C(O)CC(=O)c1cccc(C(F)(F)F)c1                               hydrolysis of the C(=O)-O bond                      24
COC(=O)CC(=O)c1cccc(C(F)(F)F)c1 + C (methane) → CCC(=O)c1cccc(C(F)(F)F)c1 + COC=O (methyl formate)                         exchange of groups with methane                     27